## Interaction energies of Oc1cccs1 and water (O), H···O, computed (isolated molecules, molecules kept rigid in the shapes that they have in contact, zero with the same shapes far apart, from a machine-learned potential, ±0.1 kcal/mol)

distance (Å): energy (kcal/mol)
1.42: -2.4
1.62: -7.3
1.82: -8.4
2.02: -7.8
2.22: -6.7
2.52: -5.1
2.82: -3.7
3.32: -2.2
3.82: -1.4
4.82: -0.6
5.82: -0.3
7.82: -0.1